**Electron affinities of radicals (computed, isolated molecules, 298.15 K, ±0.5 kcal/mol)**

| radical | anion | electron affinity (kcal/mol) |
| --- | --- | --- |
| N#C[CH]C1CCC(O)CC1 | N#C[CH-]C1CCC(O)CC1 | 35.8 |
| N#CCC1CCC([O])CC1 | N#CCC1CCC([O-])CC1 | 53.2 |
| N#C[CH]C1CCCCC1 | N#C[CH-]C1CCCCC1 | 32.8 |
| N#Cc1ccc(C2CC[C](C(=O)O)CC2)cc1 | N#Cc1ccc(C2CC[C-](C(=O)O)CC2)cc1 | 44.4 |
| N#Cc1ccc(C2CCC(C([O])=O)CC2)cc1 | N#Cc1ccc(C2CCC(C(=O)[O-])CC2)cc1 | 86.5 |
| N#Cc1ccc(C2CC[C](C(N)=O)CC2)cc1 | N#Cc1ccc(C2CC[C-](C(N)=O)CC2)cc1 | 39.3 |
| N#Cc1ccc(C2CCC(C([NH])=O)CC2)cc1 | N#Cc1ccc(C2CCC(C([NH-])=O)CC2)cc1 | 73.7 |
| [NH]C(=O)C1CCC(Br)CC1 | [NH-]C(=O)C1CCC(Br)CC1 | 71.8 |
| NC(=O)[C]1CCC(Br)CC1 | NC(=O)[C-]1CCC(Br)CC1 | 38.1 |
| [NH]C(=O)C1CCC(CC(=O)O)CC1 | [NH-]C(=O)C1CCC(CC(=O)O)CC1 | 68.9 |
| NC(=O)[C]1CCC(CC(=O)O)CC1 | NC(=O)[C-]1CCC(CC(=O)O)CC1 | 33.9 |
| NC(=O)C1CCC([CH]C(=O)O)CC1 | NC(=O)C1CCC([CH-]C(=O)O)CC1 | 49.8 |
| NC(=O)C1CCC(CC([O])=O)CC1 | NC(=O)C1CCC(CC(=O)[O-])CC1 | 81.5 |
| [NH]C(=O)C1CCC(N)CC1 | [NH-]C(=O)C1CCC(N)CC1 | 67.7 |
| NC(=O)[C]1CCC(N)CC1 | NC(=O)[C-]1CCC(N)CC1 | 32.9 |
| [NH]C1CCC(C(N)=O)CC1 | [NH-]C1CCC(C(N)=O)CC1 | 23.3 |
| [NH]C(=O)C1CCC(O)CC1 | [NH-]C(=O)C1CCC(O)CC1 | 69.7 |
| NC(=O)[C]1CCC(O)CC1 | NC(=O)[C-]1CCC(O)CC1 | 34.8 |
| NC(=O)C1CCC([O])CC1 | NC(=O)C1CCC([O-])CC1 | 48.6 |
| [NH]C(=O)C1CCCCC1 | [NH-]C(=O)C1CCCCC1 | 65.7 |
| NC(=O)[C]1CCCCC1 | NC(=O)[C-]1CCCCC1 | 30.6 |
| [NH]C1CCC(Br)CC1 | [NH-]C1CCC(Br)CC1 | 26.9 |
| [NH]C1CCC(c2ccc([N+](=O)[O-])cc2)CC1 | [NH-]C1CCC(c2ccc([N+](=O)[O-])cc2)CC1 | 29.8 |
| [NH]C1CCC(c2ccccc2)CC1 | [NH-]C1CCC(c2ccccc2)CC1 | 23.2 |